Calculated positions (Å), displacements from the relaxed shape (Å), forces (eV/Å, ±0.009) and work on the way back, half of force times distance (eV), a distorted molecule. Atoms in the order of the SMILES, hydrogens last

C=C/C=C\C(=O)O

13
positions, displacements, forces, work
C -1.613 1.563 -1.552 -0.016 0.058 -0.121 -1.407 -5.707 8.773 0.685
C -0.635 0.889 -0.949 -0.019 0.124 -0.054 1.555 -4.453 1.316 0.326
C -0.828 0.102 0.379 -0.046 -0.032 -0.022 0.601 0.579 1.319 0.038
C 0.032 -0.701 1.198 -0.075 -0.073 0.133 0.936 3.962 -12.411 1.005
C 1.330 -1.000 0.448 -0.122 -0.028 -0.126 5.105 -2.658 3.404 0.489
O 2.112 -0.811 -0.479 0.152 -0.166 -0.008 -4.115 0.577 1.338 0.366
O 2.208 -1.899 1.577 0.107 -0.154 0.104 -9.866 1.155 2.437 0.490
H -1.593 2.146 -2.259 -0.111 0.167 0.134 0.646 5.398 -7.658 0.098
H -2.563 1.478 -0.999 -0.028 -0.171 -0.088 0.321 0.606 -0.290 0.044
H 0.256 0.378 -1.364 -0.064 -0.243 0.049 0.015 1.856 -0.569 0.240
H -1.700 0.443 0.905 0.038 0.139 0.022 -0.616 -0.060 0.228 0.013
H -0.157 -0.841 2.119 -0.004 0.193 0.088 -0.804 -1.685 6.249 -0.114
H 2.942 -1.831 1.155 -0.022 0.102 0.071 7.629 0.428 -4.137 0.209

Sum of the work: 3.889 eV. Energy above the relaxed shape: 4.400 eV